Electron affinities of radicals, calculated (gas phase, 298.15 K, ±2 kJ/mol):

radical,anion,electron affinity (kJ/mol)
[NH]N1CCC(CN)CC1,[NH-]N1CCC(CN)CC1,21
NCC1CCN([O])CC1,NCC1CCN([O-])CC1,63
[NH]CC1CCNCC1,[NH-]CC1CCNCC1,79
[NH]CC1CCN(N)CC1,[NH-]CC1CCN(N)CC1,82
[NH]CC1CCN(O)CC1,[NH-]CC1CCN(O)CC1,84
NCC1CC[N]CC1,NCC1CC[N-]CC1,88
[NH]CC1CCN(S)CC1,[NH-]CC1CCN(S)CC1,91
[NH]CC1CCN([N+](=O)[O-])CC1,[NH-]CC1CCN([N+](=O)[O-])CC1,115
NCC1CCN([S])CC1,NCC1CCN([S-])CC1,134
[NH]CN1CCC(C(=O)O)CC1,[NH-]CN1CCC(C(=O)O)CC1,143
NCN1CC[C](C(=O)O)CC1,NCN1CC[C-](C(=O)O)CC1,165
NCN1CCC(C([O])=O)CC1,NCN1CCC(C(=O)[O-])CC1,343